Conformers (computed, isolated molecules, atoms numbered as in the SMILES, hydrogens last, ±0.4 kJ/mol)

Cc1ccc(CC(=S)OCC(=O)O)cc1:

conformer: shape | ΔE (kJ/mol)
- 1: C4-C5-C6-C7 91°; C5-C6-C7-S8 -102°; C6-C7-O9-C10 -179°; C7-O9-C10-C11 -76°; O9-C10-C11-O12 -11° | 0.00
- 2: C4-C5-C6-C7 86°; C5-C6-C7-S8 -101°; C6-C7-O9-C10 -174°; C7-O9-C10-C11 72°; O9-C10-C11-O12 -168° | 2.20
- 3: C4-C5-C6-C7 -87°; C5-C6-C7-S8 99°; C6-C7-O9-C10 175°; C7-O9-C10-C11 -73°; O9-C10-C11-O12 168° | 2.24
- 4: C4-C5-C6-C7 60°; C5-C6-C7-S8 76°; C6-C7-O9-C10 176°; C7-O9-C10-C11 -77°; O9-C10-C11-O12 -14° | 2.42
- 5: C4-C5-C6-C7 87°; C5-C6-C7-S8 102°; C6-C7-O9-C10 177°; C7-O9-C10-C11 74°; O9-C10-C11-O12 -167° | 2.76

Cc1ccc(CC(=S)OCC(C)C)cc1:

- 1: C4-C5-C6-C7 78°; C5-C6-C7-S8 -110°; C6-C7-O9-C10 -172°; C7-O9-C10-C11 82°; O9-C10-C11-C12 179° | 0.00
- 2: C4-C5-C6-C7 99°; C5-C6-C7-S8 110°; C6-C7-O9-C10 172°; C7-O9-C10-C11 -82°; O9-C10-C11-C12 -56° | 0.03
- 3: C4-C5-C6-C7 79°; C5-C6-C7-S8 -111°; C6-C7-O9-C10 -175°; C7-O9-C10-C11 172°; O9-C10-C11-C12 175° | 0.65
- 4: C4-C5-C6-C7 80°; C5-C6-C7-S8 -105°; C6-C7-O9-C10 -175°; C7-O9-C10-C11 175°; O9-C10-C11-C12 -62° | 0.66
- 5: C4-C5-C6-C7 97°; C5-C6-C7-S8 116°; C6-C7-O9-C10 176°; C7-O9-C10-C11 -173°; O9-C10-C11-C12 63° | 1.85

Cc1ccc(CC(=S)OCCN)cc1:

- 1: C4-C5-C6-C7 -93°; C5-C6-C7-S8 -105°; C6-C7-O9-C10 -170°; C7-O9-C10-C11 83°; O9-C10-C11-N12 60° | 0.00
- 2: C4-C5-C6-C7 -82°; C5-C6-C7-S8 109°; C6-C7-O9-C10 169°; C7-O9-C10-C11 -83°; O9-C10-C11-N12 -60° | 0.10
- 3: C4-C5-C6-C7 -79°; C5-C6-C7-S8 112°; C6-C7-O9-C10 174°; C7-O9-C10-C11 -168°; O9-C10-C11-N12 62° | 0.44
- 4: C4-C5-C6-C7 -93°; C5-C6-C7-S8 -106°; C6-C7-O9-C10 -176°; C7-O9-C10-C11 175°; O9-C10-C11-N12 65° | 3.50
- 5: C4-C5-C6-C7 92°; C5-C6-C7-S8 102°; C6-C7-O9-C10 175°; C7-O9-C10-C11 -179°; O9-C10-C11-N12 -63° | 3.56

Cc1ccc(CC(=S)OCc2cccs2)cc1:

- 1: C4-C5-C6-C7 -82°; C5-C6-C7-S8 -95°; C6-C7-O9-C10 -164°; C7-O9-C10-C11 90°; O9-C10-C11-C12 102° | 0.00
- 2: C4-C5-C6-C7 -75°; C5-C6-C7-S8 107°; C6-C7-O9-C10 164°; C7-O9-C10-C11 -79°; O9-C10-C11-C12 112° | 0.00
- 3: C4-C5-C6-C7 83°; C5-C6-C7-S8 105°; C6-C7-O9-C10 174°; C7-O9-C10-C11 -176°; O9-C10-C11-C12 -112° | 0.99
- 4: C4-C5-C6-C7 89°; C5-C6-C7-S8 100°; C6-C7-O9-C10 175°; C7-O9-C10-C11 -179°; O9-C10-C11-C12 102° | 2.00
- 5: C4-C5-C6-C7 83°; C5-C6-C7-S8 98°; C6-C7-O9-C10 176°; C7-O9-C10-C11 -178°; O9-C10-C11-C12 99° | 2.10

Cc1ccc(COC(=S)CC#N)cc1:

- 1: C4-C5-C6-O7 46°; C5-C6-O7-C8 76°; C6-O7-C8-S9 8°; O7-C8-C10-C11 55° | 0.00
- 2: C4-C5-C6-O7 115°; C5-C6-O7-C8 178°; C6-O7-C8-S9 3°; O7-C8-C10-C11 53° | 0.82
- 3: C4-C5-C6-O7 120°; C5-C6-O7-C8 -83°; C6-O7-C8-S9 -3°; O7-C8-C10-C11 46° | 1.78
- 4: C4-C5-C6-O7 -143°; C5-C6-O7-C8 67°; C6-O7-C8-S9 -170°; O7-C8-C10-C11 63° | 28.20

Cc1ccc(COC(=S)CCF)cc1:

- 1: C4-C5-C6-O7 121°; C5-C6-O7-C8 177°; C6-O7-C8-S9 2°; O7-C8-C10-C11 110°; C8-C10-C11-F12 -62° | 0.00
- 2: C4-C5-C6-O7 59°; C5-C6-O7-C8 -173°; C6-O7-C8-S9 -3°; O7-C8-C10-C11 -105°; C8-C10-C11-F12 62° | 0.21
- 3: C4-C5-C6-O7 95°; C5-C6-O7-C8 179°; C6-O7-C8-S9 2°; O7-C8-C10-C11 51°; C8-C10-C11-F12 61° | 0.86
- 4: C4-C5-C6-O7 61°; C5-C6-O7-C8 82°; C6-O7-C8-S9 6°; O7-C8-C10-C11 85°; C8-C10-C11-F12 -177° | 1.42
- 5: C4-C5-C6-O7 -57°; C5-C6-O7-C8 -81°; C6-O7-C8-S9 -3°; O7-C8-C10-C11 85°; C8-C10-C11-F12 -179° | 3.23